Calculated heats of reaction (isolated molecules, 298.15 K, machine-learned potential, ±0.6 kcal/mol):

reaction                                   ΔH (kcal/mol)  Gibbs energy of reaction (kcal/mol)
NCOC(=O)C(O)Br + Cl = NCOC(=O)C(O)Cl + Br  2.0            1.9
NCOC(=O)C(O)CN + C = CC(=O)OCN + NCCO      6.4            3.1